Bond dissociation enthalpy by substituent (calculated, gas phase, 298.15 K, ±0.6 kcal/mol)

| substituent | molecule | product | bond dissociation enthalpy (kcal/mol) |
| --- | --- | --- | --- |
| 4-fluorophenyl | CC(=O)CCNC(=O)C(N)c1ccc(F)cc1 | CC(=O)CC[NH] + NC([C]=O)c1ccc(F)cc1 | 101.3 |
| H | CC(=O)CCNC(=O)CN | CC(=O)CC[NH] + NC[C]=O | 99.3 |
| fluoro | CC(=O)CCNC(=O)C(N)F | CC(=O)CC[NH] + NC(F)[C]=O | 101.1 |
| 2-furyl | CC(=O)CCNC(=O)C(N)c1ccco1 | CC(=O)CC[NH] + NC([C]=O)c1ccco1 | 101.8 |
| propynyl | CC#CC(N)C(=O)NCCC(C)=O | CC#CC(N)[C]=O + CC(=O)CC[NH] | 100.8 |
| vinyl | C=CC(N)C(=O)NCCC(C)=O | C=CC(N)[C]=O + CC(=O)CC[NH] | 99.5 |
| methyl | CC(=O)CCNC(=O)C(C)N | CC(=O)CC[NH] + CC(N)[C]=O | 98.5 |

| substituent | molecule | product | bond dissociation enthalpy (kcal/mol) |
| --- | --- | --- | --- |
| H | NCC(=O)NCS | N[CH]C(=O)NCS + [H] | 86.5 |
| vinyl | C=CC(N)C(=O)NCS | C=C[C](N)C(=O)NCS + [H] | 74.6 |
| carbamoyl | NC(=O)C(N)C(=O)NCS | N[C](C(N)=O)C(=O)NCS + [H] | 79.4 |
| acetamido | CC(=O)NC(N)C(=O)NCS | CC(=O)N[C](N)C(=O)NCS + [H] | 81.3 |
| acetoxy | CC(=O)OC(N)C(=O)NCS | CC(=O)O[C](N)C(=O)NCS + [H] | 91.3 |
| 2-hydroxyethyl | NC(CCO)C(=O)NCS | N[C](CCO)C(=O)NCS + [H] | 83.5 |
| trifluoromethyl | NC(C(=O)NCS)C(F)(F)F | N[C](C(=O)NCS)C(F)(F)F + [H] | 82.8 |
| formyl | NC(C=O)C(=O)NCS | N[C](C=O)C(=O)NCS + [H] | 76.2 |

| substituent | molecule | product | bond dissociation enthalpy (kcal/mol) |
| --- | --- | --- | --- |
| hydroxymethyl | OCc1cccc(Cc2ccccc2)n1 | OCc1[c]ccc(Cc2ccccc2)n1 + [H] | 113.6 |
| nitro | O=[N+]([O-])c1cccc(Cc2ccccc2)n1 | O=[N+]([O-])c1[c]ccc(Cc2ccccc2)n1 + [H] | 115.6 |
| tert-butyl | CC(C)(C)c1cccc(Cc2ccccc2)n1 | CC(C)(C)c1[c]ccc(Cc2ccccc2)n1 + [H] | 112.0 |
| methoxycarbonyl | COC(=O)c1cccc(Cc2ccccc2)n1 | COC(=O)c1[c]ccc(Cc2ccccc2)n1 + [H] | 115.2 |
| trifluoromethyl | FC(F)(F)c1cccc(Cc2ccccc2)n1 | FC(F)(F)c1[c]ccc(Cc2ccccc2)n1 + [H] | 114.8 |
| amino | Nc1cccc(Cc2ccccc2)n1 | Nc1[c]ccc(Cc2ccccc2)n1 + [H] | 113.3 |
| chloro | Clc1cccc(Cc2ccccc2)n1 | Clc1[c]ccc(Cc2ccccc2)n1 + [H] | 114.9 |
| ethynyl | C#Cc1cccc(Cc2ccccc2)n1 | C#Cc1[c]ccc(Cc2ccccc2)n1 + [H] | 114.2 |